Calculated proton affinities (gas phase, 298.15 K, ±0.03 eV)

**c1cc2cc3[nH]cnc3cc2cn1**

ion formed: atom; proton affinity (eV)
c1nc2cc3c[nH+]ccc3cc2[nH]1: N; 10.139
c1cc2cc3[nH]c[nH+]c3cc2cn1: N; 9.691

**c1cc2cc3cnncc3nc2cn1**

c1cc2cc3cn[nH+]cc3nc2cn1: N; 9.669
c1cc2cc3c[nH+]ncc3nc2cn1: N; 9.633
c1cc2cc3cnncc3nc2c[nH+]1: N; 9.397
c1cc2cc3cnncc3[nH+]c2cn1: N; 9.121

**c1cc2cc3nnncc3cc2nn1**

c1cc2cc3n[nH+]ncc3cc2nn1: N; 9.357
c1cc2cc3nn[nH+]cc3cc2nn1: N; 9.336
c1cc2cc3nnncc3cc2n[nH+]1: N; 9.285
c1cc2cc3nnncc3cc2[nH+]n1: N; 9.199
c1cc2cc3[nH+]nncc3cc2nn1: N; 9.029

**c1cc2cc[nH]c2cn1**

c1cc2cc[nH+]cc2[nH]1: N; 10.135

**c1cc2cc[nH]c2nn1**

c1cc2cc[nH+]nc2[nH]1: N; 10.012
c1cc2cc[nH]c2[nH+]n1: N; 9.669

**c1cc2ccc3c(c2nn1)CNCC3**

c1cc2ccc3c(c2n[nH+]1)CNCC3: N; 9.960
c1cc2ccc3c(c2[nH+]n1)CNCC3: N; 9.928
c1cc2ccc3c(c2nn1)C[NH2+]CC3: N; 9.821

**c1cc2ccc3cncnc3c2nn1**

c1cc2ccc3cncnc3c2[nH+]n1: N; 9.933
c1cc2ccc3cnc[nH+]c3c2nn1: N; 9.770
c1ncc2ccc3cc[nH+]nc3c2n1: N; 9.720
c1cc2ccc3c[nH+]cnc3c2nn1: N; 9.414

**c1cc2ccc3nccnc3c2cn1**

c1cnc2c(ccc3cc[nH+]cc32)n1: N; 9.908
c1cc2ccc3[nH+]ccnc3c2cn1: N; 9.337
c1cc2ccc3ncc[nH+]c3c2cn1: N; 9.276